Reaction enthalpies from bond strengths (computed, gas phase, 298.15 K, bond dissociation enthalpies in kJ/mol, from a machine-learned potential, ±2 kJ/mol)

NC(=O)c1cocc1C=O + CCl → CNC(=O)c1cocc1C=O + Cl; broken N-H in NC(=O)c1cocc1C=O 483.1, C-Cl in CCl 349.7; formed N-C in CNC(=O)c1cocc1C=O 412.6, H-Cl in Cl 431.1; ΔH 832.8 - 843.7 = -10.9 kJ/mol